# Electron affinities of radicals, calculated (isolated molecules, 298.15 K, ±0.6 kcal/mol)

{"radical": "CSc1cccc(OP([O])(=O)O)c1", "anion": "CSc1cccc(OP(=O)([O-])O)c1", "electron_affinity_kcal_per_mol": 110.0}